**Reaction enthalpies from bond strengths, computed (gas phase, 298.15 K, bond dissociation enthalpies in kJ/mol, machine-learned potential, ±2 kJ/mol)**

C=CC(SC=C[SiH3])c1cccs1 + O → Oc1cccs1 + C=CCSC=C[SiH3]: ΔH 60.9 kJ/mol
  broken: C-C in C=CC(SC=C[SiH3])c1cccs1 371.7, O-H in O 496.4
  formed: C-O in Oc1cccs1 462.6, C-H in C=CCSC=C[SiH3] 344.6